Computed geometry (isolated molecules, Å, at the energy minimum):

50
C16H27NO3S3
H 2.5998 3.1165 -1.9235
C 1.0240 -2.2743 -0.5085
S 0.0960 -1.4184 0.7619
H -1.4832 -4.3600 -0.2608
H -1.4560 0.6085 1.2968
C -0.7922 2.5803 0.9747
H -1.3158 2.2174 4.2517
C 0.3769 3.3927 3.9346
C -2.2207 -4.7602 -3.5486
H 0.6292 3.8913 -1.4035
H -2.4855 2.7348 2.3024
C 2.5023 1.2757 -0.8391
H 1.1315 -3.3153 -0.2086
N 0.8603 3.1277 -0.7899
H 2.0571 0.7806 -1.7046
H 1.2377 3.2931 1.2705
H -3.3490 -4.9598 -1.7358
C -0.0440 1.1426 2.8120
H 2.1620 1.3066 1.2900
C -0.4855 1.1152 1.3357
O 0.1687 -0.9041 -2.5755
H 0.1185 4.4816 0.6455
H -2.1661 -6.2544 -1.9705
S -2.1997 -2.9483 -3.4921
H -0.3766 0.2511 3.3403
H 3.5801 1.0994 -0.8786
O 1.5743 3.2472 3.8907
H 1.0394 1.1861 2.9097
C 1.9425 0.6555 0.4426
H 0.0752 0.5039 -0.6389
H 2.0193 -1.8506 -0.6550
H 2.4850 -0.2668 0.6531
H -1.4733 4.1712 2.3332
H -1.2983 -5.1266 -3.9964
H -0.0528 4.3126 4.3742
C 2.2678 2.7755 -0.9424
C -1.3510 -2.9274 -1.8874
H -1.4958 2.6165 0.1409
C 0.4117 3.4294 0.5687
C -0.6501 2.4206 3.4091
H 2.8883 3.2897 -0.1958
C -2.3455 -5.1863 -2.0953
O 1.0586 -3.1983 -2.9333
C -1.3095 -4.3618 -1.3360
H -1.8460 -2.2232 -1.2229
H -3.0668 -5.0639 -4.1606
C -1.4530 3.0811 2.2622
C 0.4328 0.3454 0.3763
S 0.2984 -2.2676 -2.1468
H -0.3210 -4.7826 -1.5264

Structure: O=C[C@H]1C[C@H]2CNCCC[C@@H](SCS(=O)(=O)[C@@H]3CCCS3)[C@H]2C1

21
C7H9ClO4
H -0.3097 -1.1351 -1.7182
H -2.4018 -0.1830 0.8465
C -0.3116 0.4101 0.8726
H -0.0433 -2.8924 0.8689
Cl 1.4335 -1.8202 2.3445
H 2.0449 1.4746 -0.5862
H 0.0044 2.4659 0.1625
H 1.2144 1.9437 -2.8464
C 1.0163 0.9602 -2.3880
C 0.0287 -1.8708 1.2206
C 1.1673 0.9017 -0.8868
C 0.1471 -0.8244 0.1235
C -0.1405 1.4560 -0.2095
O 1.3575 -0.4504 -0.4471
O -1.1602 -1.5063 1.8559
O -0.7772 -1.1931 -0.8723
C -1.5536 -0.1376 1.5275
H -1.8345 0.3492 2.4562
H -0.9731 1.4438 -0.9112
O 0.6546 0.0251 -3.0603
H 0.4369 0.5829 1.6474

Structure: O=C[C@H]1C[C@H]2CO[C@H](Cl)[C@]2(O)O1